Spring of single atoms of Mg, Mg25, computed:

Start (Å):
Mg 3.46 0.04 -0.04
Mg 2.71 2.05 0.42
Mg 0.87 3.23 0.92
Mg -1.24 3.20 1.42
Mg -2.91 1.76 1.85
Mg -3.38 -0.33 2.31
Mg -2.55 -2.32 2.82
Mg -0.63 -3.49 3.23
Mg 1.44 -2.94 3.70
Mg 3.13 -1.48 4.03
Mg 3.39 0.60 4.53
Mg 2.37 2.46 5.09
Mg 0.41 3.30 5.52
Mg -1.69 2.84 5.99
Mg -3.10 1.28 6.52
Mg -3.26 -0.89 6.99
Mg -2.06 -2.58 7.27
Mg -0.12 -3.50 7.80
Mg 2.10 -2.80 8.32
Mg 3.30 -0.96 8.87
Mg 3.13 1.11 9.16
Mg 2.01 2.91 9.65
Mg -0.20 3.39 10.13
Mg -2.29 2.53 10.63
Mg -3.41 0.69 11.06

Relaxed: Mg25
Energy released: 1001 kcal/mol, ±2%

Relaxed positions (Å):
Mg 1.57 -1.72 3.51
Mg 1.29 1.23 2.58
Mg 2.63 3.31 4.54
Mg 0.44 4.28 2.78
Mg -1.64 2.32 2.17
Mg -3.42 1.28 4.37
Mg -1.25 -0.50 3.07
Mg -1.09 -3.34 3.95
Mg 1.26 -4.21 5.45
Mg 3.96 0.16 3.56
Mg 2.43 0.75 5.88
Mg -0.32 1.82 5.10
Mg 0.45 5.08 5.65
Mg -2.20 4.23 4.37
Mg -2.38 0.68 7.08
Mg -3.13 -1.58 5.29
Mg -1.43 -3.75 6.87
Mg 1.24 -3.22 8.26
Mg -0.04 -1.04 6.00
Mg 3.14 -2.04 6.23
Mg 1.78 -0.17 8.54
Mg 1.49 2.88 7.60
Mg -1.59 3.58 7.25
Mg -0.57 1.52 9.28
Mg -1.13 -1.46 8.81

Heated to 2200 K, 1.5 ps at each temperature: Mg23 and 2 Mg